## Reaction enthalpies from bond strengths, calculated (gas phase, 298.15 K, bond dissociation enthalpies in kcal/mol, machine-learned potential, ±0.6 kcal/mol)

C1=C(Cc2ccccc2)CCC1 + C → Cc1ccccc1 + CC1=CCCC1: ΔH 2.9 kcal/mol
  broken: C-C in C1=C(Cc2ccccc2)CCC1 88.7, C-H in C 104.7
  formed: C-C in Cc1ccccc1 103.0, C-H in CC1=CCCC1 87.5

COC(=N)CC#N + Cl → COC(=N)CCl + C#N: ΔH 10.7 kcal/mol
  broken: C-C in COC(=N)CC#N 111.0, Cl-H in Cl 103.0
  formed: C-Cl in COC(=N)CCl 77.0, C-H in C#N 126.3

CC(=O)NN1CC(CN)CC1=O + S → CC(=O)NN1CC(S)CC1=O + CN: ΔH 7.2 kcal/mol
  broken: C-C in CC(=O)NN1CC(CN)CC1=O 81.5, S-H in S 90.9
  formed: C-S in CC(=O)NN1CC(S)CC1=O 72.5, C-H in CN 92.7

C#Cc1cnc(C(=O)OC)nc1 + O → COC(=O)c1ncc(O)cn1 + C#C: ΔH 14.0 kcal/mol
  broken: C-C in C#Cc1cnc(C(=O)OC)nc1 140.8, O-H in O 118.6
  formed: C-O in COC(=O)c1ncc(O)cn1 112.2, C-H in C#C 133.2

O=C(C=CC[N+](=O)[O-])CC1CC1 + CCl → C[N+](=O)[O-] + O=C(C=CCCl)CC1CC1: ΔH -0.8 kcal/mol
  broken: N-C in O=C(C=CC[N+](=O)[O-])CC1CC1 42.2, C-Cl in CCl 83.6
  formed: N-C in C[N+](=O)[O-] 60.5, C-Cl in O=C(C=CCCl)CC1CC1 66.1